# Conformers (computed, isolated molecules, atoms numbered as in the SMILES, hydrogens last, ±0.1 kcal/mol)

## CC(=O)CC[P@@H]Oc1ccccc1

{"conformer": "1", "shape": "C1-C2-C4-C5 165°; C2-C4-C5-P6 -77°; C4-C5-P6-O7 -46°; C5-P6-O7-C8 -92°; P6-O7-C8-C9 11°", "relative_energy_kcal_per_mol": 0.00}
{"conformer": "2", "shape": "C1-C2-C4-C5 166°; C2-C4-C5-P6 -76°; C4-C5-P6-O7 -52°; C5-P6-O7-C8 -174°; P6-O7-C8-C9 159°", "relative_energy_kcal_per_mol": 0.02}
{"conformer": "3", "shape": "C1-C2-C4-C5 166°; C2-C4-C5-P6 -77°; C4-C5-P6-O7 -53°; C5-P6-O7-C8 -179°; P6-O7-C8-C9 162°", "relative_energy_kcal_per_mol": 0.02}
{"conformer": "4", "shape": "C1-C2-C4-C5 -145°; C2-C4-C5-P6 82°; C4-C5-P6-O7 -40°; C5-P6-O7-C8 -177°; P6-O7-C8-C9 -26°", "relative_energy_kcal_per_mol": 0.15}
{"conformer": "5", "shape": "C1-C2-C4-C5 -179°; C2-C4-C5-P6 -178°; C4-C5-P6-O7 -49°; C5-P6-O7-C8 -173°; P6-O7-C8-C9 -25°", "relative_energy_kcal_per_mol": 0.25}

## CC(=O)CC[P@@H]P(C)C

{"conformer": "1", "shape": "C1-C2-C4-C5 -164°; C2-C4-C5-P6 84°; C4-C5-P6-P7 -36°; C5-P6-P7-C8 -93°", "relative_energy_kcal_per_mol": 0.00}
{"conformer": "2", "shape": "C1-C2-C4-C5 158°; C2-C4-C5-P6 -92°; C4-C5-P6-P7 62°; C5-P6-P7-C8 172°", "relative_energy_kcal_per_mol": 0.90}
{"conformer": "3", "shape": "C1-C2-C4-C5 169°; C2-C4-C5-P6 -73°; C4-C5-P6-P7 -60°; C5-P6-P7-C8 -92°", "relative_energy_kcal_per_mol": 1.40}
{"conformer": "4", "shape": "C1-C2-C4-C5 177°; C2-C4-C5-P6 175°; C4-C5-P6-P7 -60°; C5-P6-P7-C8 -89°", "relative_energy_kcal_per_mol": 1.60}
{"conformer": "5", "shape": "C1-C2-C4-C5 177°; C2-C4-C5-P6 -177°; C4-C5-P6-P7 -175°; C5-P6-P7-C8 173°", "relative_energy_kcal_per_mol": 2.12}

## CC(=O)CPCC(C)=O

{"conformer": "1", "shape": "C1-C2-C4-P5 156°; C2-C4-P5-C6 -72°; C4-P5-C6-C7 43°; P5-C6-C7-C8 89°", "relative_energy_kcal_per_mol": 0.00}
{"conformer": "2", "shape": "C1-C2-C4-P5 -162°; C2-C4-P5-C6 62°; C4-P5-C6-C7 48°; P5-C6-C7-C8 96°", "relative_energy_kcal_per_mol": 0.38}
{"conformer": "3", "shape": "C1-C2-C4-P5 -92°; C2-C4-P5-C6 -67°; C4-P5-C6-C7 -47°; P5-C6-C7-C8 145°", "relative_energy_kcal_per_mol": 0.95}
{"conformer": "4", "shape": "C1-C2-C4-P5 162°; C2-C4-P5-C6 -83°; C4-P5-C6-C7 58°; P5-C6-C7-C8 81°", "relative_energy_kcal_per_mol": 1.83}